Conformers (computed, gas phase, atoms numbered as in the SMILES, hydrogens last, ±0.1 kcal/mol)

**O=Cc1cccnc1/N=C\c1ccccc1**

conformer: shape | relative energy (kcal/mol)
1: O1-C2-C3-C4 -6°; N7-C8-N9-C10 63°; N9-C10-C11-C12 -159° | 0.00
2: O1-C2-C3-C4 5°; N7-C8-N9-C10 -101°; N9-C10-C11-C12 -155° | 0.38

**N#CC[C@H]1CC[C@@H](F)C1**

1: C2-C3-C4-C5 176° | 0.00
2: C2-C3-C4-C5 -60° | 0.99
3: C2-C3-C4-C5 -59° | 1.88